## Heats of reaction, calculated (gas phase, 298.15 K, machine-learned potential, ±0.8 kcal/mol)

| reaction | type | ΔH (kcal/mol) |
| --- | --- | --- |
| CSc1ccc(C(=O)O)nn1 + nitric acid (O[N+](=O)[O-]) ⇌ CSc1cc([N+](=O)[O-])c(C(=O)O)nn1 + water (O) | nitration of the aromatic ring with nitric acid | -17.3 |
| CSc1ccc(C(=O)O)nn1 + chlorine (ClCl) ⇌ CSc1cc(Cl)c(C(=O)O)nn1 + hydrogen chloride (Cl) | chlorination of the aromatic ring | -23.2 |
| CSc1ccc(C(=O)O)nn1 + nitric acid (O[N+](=O)[O-]) ⇌ CSc1nnc(C(=O)O)cc1[N+](=O)[O-] + water (O) | nitration of the aromatic ring with nitric acid | -18.8 |
| CSc1ccc(C(=O)O)nn1 + chlorine (ClCl) ⇌ CSc1nnc(C(=O)O)cc1Cl + hydrogen chloride (Cl) | chlorination of the aromatic ring | -27.7 |